Relaxed molecules, calculated positions (Å). Atoms in the order of the SMILES, hydrogens last

Positions:
C1 -3.259 -1.269 -2.018
C2 -2.460 -2.324 -2.176
C3 -2.037 -3.210 -1.056
S4 -0.239 -3.170 -0.778
C5 -0.036 -1.497 -0.344
C6 0.992 -1.062 0.401
C7 1.269 0.340 0.713
C8 0.626 1.406 0.070
C9 0.905 2.717 0.414
C10 1.848 2.993 1.409
C11 2.142 4.350 1.762
N12 2.378 5.448 2.046
C13 2.507 1.945 2.050
C14 2.217 0.635 1.699
H15 -3.661 -1.013 -1.045
H16 -3.540 -0.646 -2.853
H17 -2.059 -2.562 -3.155
H18 -2.240 -4.257 -1.283
H19 -2.550 -2.954 -0.129
H20 -0.769 -0.816 -0.760
H21 1.677 -1.787 0.826
H22 -0.088 1.213 -0.718
H23 0.407 3.534 -0.088
H24 3.240 2.159 2.815
H25 2.729 -0.176 2.198

Bonds of each atom but hydrogen, with their lengths:
C1: C2 1.333, H15 1.083, H16 1.079
C2: C1 1.333, C3 1.489, H17 1.084
C3: C2 1.489, S4 1.820, H18 1.090, H19 1.090
S4: C3 1.820, C5 1.740
C5: S4 1.740, C6 1.342, H20 1.084
C6: C5 1.342, C7 1.463, H21 1.084
C7: C6 1.463, C8 1.401, C14 1.399
C8: C7 1.401, C9 1.384, H22 1.081
C9: C8 1.384, C10 1.398, H23 1.081
C10: C9 1.398, C11 1.433, C13 1.394
C11: C10 1.433, N12 1.158
N12: C11 1.158
C13: C10 1.394, C14 1.387, H24 1.081
C14: C7 1.399, C13 1.387, H25 1.081

Double bonds: C1=C2, C5=C6
Triple bond: C11#N12
Aromatic bonds: C7:C8, C7:C14, C8:C9, C9:C10, C10:C13, C13:C14

SMILES: C=CCS/C=C/c1ccc(C#N)cc1

---

Positions:
C1 0.797 3.722 -1.514
C2 0.803 2.546 -1.778
C3 0.817 1.103 -2.071
O4 -0.177 0.732 -3.002
C5 0.713 0.292 -0.779
C6 -0.601 0.487 -0.055
O7 -1.583 0.930 -0.617
C8 -0.645 0.070 1.401
C9 -0.264 -1.377 1.580
C10 0.843 -1.735 2.233
C11 -1.204 -2.374 0.971
H12 0.782 4.761 -1.299
H13 1.768 0.867 -2.546
H14 -1.019 0.904 -2.564
H15 0.800 -0.770 -1.021
H16 1.539 0.529 -0.105
H17 -1.659 0.252 1.758
H18 0.047 0.706 1.955
H19 1.110 -2.776 2.353
H20 1.503 -0.997 2.668
H21 -1.313 -2.207 -0.103
H22 -2.199 -2.272 1.404
H23 -0.857 -3.392 1.128

Bonds of each atom but hydrogen, with their lengths:
C1: C2 1.205, H12 1.061
C2: C1 1.205, C3 1.473
C3: C2 1.473, O4 1.412, C5 1.529, H13 1.089
O4: C3 1.412, H14 0.965
C5: C3 1.529, C6 1.513, H15 1.093, H16 1.092
C6: C5 1.513, O7 1.215, C8 1.515
O7: C6 1.215
C8: C6 1.515, C9 1.507, H17 1.090, H18 1.091
C9: C8 1.507, C10 1.334, C11 1.499
C10: C9 1.334, H19 1.081, H20 1.081
C11: C9 1.499, H21 1.092, H22 1.090, H23 1.087

Double bonds: C6=O7, C9=C10
Triple bond: C1#C2

SMILES: C#C[C@H](O)CC(=O)CC(=C)C

---

Positions:
N1 1.644 -1.430 0.503
C2 0.456 -2.008 0.805
O3 0.322 -2.872 1.651
C4 -0.720 -1.472 -0.002
C5 -1.309 -0.273 0.681
C6 -1.210 0.993 0.268
C7 -0.487 1.455 -0.943
C8 0.748 2.233 -0.827
O9 0.789 0.862 -1.240
H10 1.665 -0.622 -0.098
H11 2.432 -1.653 1.082
H12 -0.404 -1.228 -1.013
H13 -1.460 -2.269 -0.038
H14 -1.844 -0.470 1.602
H15 -1.698 1.772 0.842
H16 -1.085 1.621 -1.833
H17 1.012 2.943 -1.598
H18 1.150 2.417 0.161

Bonds of each atom but hydrogen, with their lengths:
N1: C2 1.355, H10 1.007, H11 1.003
C2: N1 1.355, O3 1.217, C4 1.524
O3: C2 1.217
C4: C2 1.524, C5 1.500, H12 1.087, H13 1.088
C5: C4 1.500, C6 1.335, H14 1.083
C6: C5 1.335, C7 1.484, H15 1.084
C7: C6 1.484, C8 1.464, O9 1.438, H16 1.085
C8: C7 1.464, O9 1.432, H17 1.081, H18 1.082
O9: C7 1.438, C8 1.432

Double bonds: C2=O3, C5=C6

SMILES: NC(=O)C/C=C\[C@H]1CO1

---

Positions:
C1 0.585 -1.145 1.768
C2 -0.073 0.008 1.850
C3 -0.643 0.757 0.676
N4 -0.563 0.054 -0.583
C5 -1.616 -0.905 -0.857
C6 0.503 0.142 -1.431
C7 1.602 1.105 -1.045
O8 0.572 -0.517 -2.458
H9 0.749 -1.634 0.817
H10 0.975 -1.625 2.653
H11 -0.223 0.477 2.816
H12 -1.698 0.972 0.871
H13 -0.154 1.727 0.593
H14 -1.347 -1.462 -1.748
H15 -1.728 -1.590 -0.016
H16 -2.565 -0.392 -1.023
H17 2.411 0.978 -1.755
H18 1.965 0.916 -0.035
H19 1.250 2.136 -1.092

Bonds of each atom but hydrogen, with their lengths:
C1: C2 1.330, H9 1.082, H10 1.080
C2: C1 1.330, C3 1.505, H11 1.084
C3: C2 1.505, N4 1.444, H12 1.094, H13 1.089
N4: C3 1.444, C5 1.450, C6 1.365
C5: N4 1.450, H14 1.085, H15 1.090, H16 1.091
C6: N4 1.365, C7 1.511, O8 1.222
C7: C6 1.511, H17 1.084, H18 1.090, H19 1.090
O8: C6 1.222

Double bonds: C1=C2, C6=O8

SMILES: C=CCN(C)C(C)=O

---

Positions:
C1 0.390 -4.150 -0.244
C2 -0.029 -3.020 -0.227
C3 -0.507 -1.638 -0.230
C4 0.267 -0.750 -1.215
Si5 -0.302 1.037 -1.183
C6 -0.152 1.717 0.546
C7 -1.239 2.155 1.193
C8 1.205 1.738 1.200
H9 0.754 -5.147 -0.255
H10 -1.570 -1.633 -0.479
H11 -0.428 -1.234 0.781
H12 1.333 -0.787 -0.975
H13 0.169 -1.149 -2.226
H14 -1.718 1.131 -1.601
H15 0.538 1.819 -2.115
H16 -2.218 2.146 0.732
H17 -1.177 2.544 2.204
H18 1.903 2.349 0.628
H19 1.150 2.136 2.213
H20 1.633 0.735 1.252

Bonds of each atom but hydrogen, with their lengths:
C1: C2 1.205, H9 1.061
C2: C1 1.205, C3 1.462
C3: C2 1.462, C4 1.536, H10 1.092, H11 1.092
C4: C3 1.536, Si5 1.876, H12 1.093, H13 1.091
Si5: C4 1.876, C6 1.864, H14 1.479, H15 1.478
C6: Si5 1.864, C7 1.339, C8 1.507
C7: C6 1.339, H16 1.082, H17 1.085
C8: C6 1.507, H18 1.090, H19 1.090, H20 1.092

Double bond: C6=C7
Triple bond: C1#C2

SMILES: C#CCC[SiH2]C(=C)C

---

Positions:
O1 1.431 0.234 3.129
C2 0.651 0.765 2.394
C3 0.220 1.996 1.723
C4 -0.477 0.607 1.469
C5 -0.283 -0.086 0.163
C6 -0.793 0.471 -1.011
C7 -0.622 -0.177 -2.227
C8 0.064 -1.387 -2.282
C9 0.577 -1.944 -1.118
C10 0.405 -1.296 0.102
H11 0.843 2.379 0.926
H12 -0.338 2.735 2.281
H13 -1.460 0.519 1.920
H14 -1.317 1.416 -0.966
H15 -1.020 0.261 -3.131
H16 0.199 -1.890 -3.229
H17 1.116 -2.880 -1.156
H18 0.808 -1.723 1.010

Bonds of each atom but hydrogen, with their lengths:
O1: C2 1.196
C2: O1 1.196, C3 1.467, C4 1.467
C3: C2 1.467, C4 1.575, H11 1.082, H12 1.081
C4: C2 1.467, C3 1.575, C5 1.491, H13 1.085
C5: C4 1.491, C6 1.396, C10 1.393
C6: C5 1.396, C7 1.388, H14 1.081
C7: C6 1.388, C8 1.392, H15 1.080
C8: C7 1.392, C9 1.389, H16 1.081
C9: C8 1.389, C10 1.392, H17 1.081
C10: C5 1.393, C9 1.392, H18 1.081

Double bond: O1=C2
Aromatic bonds: C5:C6, C5:C10, C6:C7, C7:C8, C8:C9, C9:C10

SMILES: O=C1C[C@H]1c1ccccc1

---

Positions:
C1 -1.566 -2.474 0.420
C2 -0.296 -2.000 -0.288
C3 -0.672 -1.401 -1.642
C4 0.642 -3.188 -0.484
C5 0.348 -0.940 0.613
S6 1.894 -0.276 -0.091
S7 2.480 1.050 1.332
C8 1.742 2.624 0.802
C9 0.249 2.711 0.913
C10 -0.606 2.349 -0.268
C11 -0.455 3.789 0.134
H12 -1.332 -2.901 1.396
H13 -2.262 -1.647 0.567
H14 -2.067 -3.238 -0.175
H15 0.209 -1.078 -2.196
H16 -1.200 -2.141 -2.245
H17 -1.326 -0.537 -1.515
H18 0.145 -3.966 -1.065
H19 1.550 -2.900 -1.013
H20 0.934 -3.615 0.477
H21 -0.337 -0.105 0.759
H22 0.591 -1.370 1.585
H23 2.064 2.827 -0.220
H24 2.223 3.355 1.457
H25 -0.152 2.480 1.891
H26 -1.557 1.873 -0.080
H27 -0.098 2.015 -1.161
H28 0.155 4.423 -0.495
H29 -1.297 4.280 0.595

Bonds of each atom but hydrogen, with their lengths:
C1: C2 1.529, H12 1.091, H13 1.091, H14 1.090
C2: C1 1.529, C3 1.528, C4 1.526, C5 1.533
C3: C2 1.528, H15 1.090, H16 1.091, H17 1.091
C4: C2 1.526, H18 1.091, H19 1.090, H20 1.091
C5: C2 1.533, S6 1.824, H21 1.090, H22 1.090
S6: C5 1.824, S7 2.031
S7: S6 2.031, C8 1.817
C8: S7 1.817, C9 1.500, H23 1.091, H24 1.093
C9: C8 1.500, C10 1.502, C11 1.505, H25 1.082
C10: C9 1.502, C11 1.503, H26 1.080, H27 1.080
C11: C9 1.505, C10 1.503, H28 1.082, H29 1.078

SMILES: CC(C)(C)CSSCC1CC1

---

Positions:
C1 0.319 1.919 0.539
C2 -0.584 2.086 1.471
C3 -1.072 0.973 2.377
C4 -0.591 -0.377 1.934
C5 0.655 -0.865 2.315
C6 1.083 -2.092 1.824
N7 0.364 -2.855 0.996
C8 -0.834 -2.384 0.639
C9 -1.346 -1.167 1.074
C10 1.206 1.676 -0.392
C11 0.870 1.177 -1.763
C12 1.169 -0.318 -2.068
C13 -0.131 -0.354 -2.899
C14 -0.600 0.909 -2.142
H15 -1.017 3.068 1.628
H16 -2.163 0.987 2.392
H17 -0.740 1.172 3.399
H18 1.292 -0.294 2.976
H19 2.051 -2.484 2.107
H20 -1.411 -3.010 -0.029
H21 -2.322 -0.841 0.740
H22 2.258 1.794 -0.151
H23 1.349 1.806 -2.516
H24 2.107 -0.556 -2.565
H25 1.076 -0.916 -1.161
H26 -0.749 -1.245 -2.825
H27 0.061 -0.139 -3.949
H28 -1.125 1.682 -2.698
H29 -1.178 0.647 -1.256

Bonds of each atom but hydrogen, with their lengths:
C1: C2 1.308, C10 1.309
C2: C1 1.308, C3 1.516, H15 1.085
C3: C2 1.516, C4 1.500, H16 1.091, H17 1.093
C4: C3 1.500, C5 1.391, C9 1.391
C5: C4 1.391, C6 1.389, H18 1.081
C6: C5 1.389, N7 1.336, H19 1.082
N7: C6 1.336, C8 1.336
C8: N7 1.336, C9 1.390, H20 1.082
C9: C4 1.391, C8 1.390, H21 1.082
C10: C1 1.309, C11 1.497, H22 1.086
C11: C10 1.497, C12 1.555, C14 1.542, H23 1.092
C12: C11 1.555, C13 1.543, H24 1.088, H25 1.090
C13: C12 1.543, C14 1.545, H26 1.087, H27 1.089
C14: C11 1.542, C13 1.545, H28 1.087, H29 1.090

Double bonds: C1=C2, C1=C10
Aromatic bonds: C4:C5, C4:C9, C5:C6, C6:N7, N7:C8, C8:C9

SMILES: C(=CCc1ccncc1)=CC1CCC1